Reaction thermochemistry (calculated, isolated molecules, 298.15 K, machine-learned potential, ±0.03 eV)

reaction	type	reaction enthalpy (eV)	ΔG (eV)
N#Cc1cncc(S)c1 + O ⇌ NC(=O)c1cncc(S)c1	addition of water to the C≡N bond	-0.820	-0.327
N#Cc1cncc(S)c1 + C ⇌ C#N + Cc1cncc(S)c1	exchange of groups with methane	0.281	0.233
COC(=O)CC(O)CO + C ⇌ CCC(=O)OC + OCCO	exchange of groups with methane	0.397	0.260
COC(=O)CC(O)CO + C ⇌ CC(O)CO + COC(C)=O	exchange of groups with methane	0.210	0.063
CS(=O)C1CN1 + ClCl ⇌ CS(=O)C1NC1Cl + Cl	chlorination of a saturated carbon	-1.239	-1.224
CS(=O)C1CN1 + ClCl ⇌ CS(=O)C1(Cl)CN1 + Cl	chlorination of a saturated carbon	-1.261	-1.235
Cc1ccc(C(N)=O)o1 + O[N+](=O)[O-] ⇌ Cc1oc(C(N)=O)cc1[N+](=O)[O-] + O	nitration of the aromatic ring with nitric acid	-1.163	-1.108
Cc1ccc(C(N)=O)o1 + O[N+](=O)[O-] ⇌ Cc1cc([N+](=O)[O-])c(C(N)=O)o1 + O	nitration of the aromatic ring with nitric acid	-1.029	-0.933
COC1CC1Br ⇌ COC1=CC1 + Br	loss of hydrogen bromide	1.614	1.132
COC1CC1Br + Cl ⇌ COC1CC1Cl + Br	exchange of bromine for chlorine	0.079	0.079
N#CC1SSCC1F + ClCl ⇌ N#CC1(Cl)SSCC1F + Cl	chlorination of a saturated carbon	-0.960	-0.934
N#CC1SSCC1F + ClCl ⇌ N#CC1SSC(Cl)C1F + Cl	chlorination of a saturated carbon	-1.099	-1.065